## Bond lengths and angles of CS[C@H]1C[C@H](CN)CCC1=O, computed (gas phase, atoms numbered as in the SMILES, hydrogens last)

bond	length (Å)
C1-S2	1.802
S2-C3	1.821
C3-C4	1.528
C4-C5	1.526
C5-C6	1.522
C6-N7	1.462
C5-C8	1.524
C8-C9	1.529
C9-C10	1.510
C10=O11	1.214
C10-C3	1.517

angle	value (degrees)
C1-S2-C3	99.5
S2-C3-C4	109.4
S2-C3-C10	107.7
C4-C3-C10	112.7
C3-C4-C5	113.1
C4-C5-C6	110.3
C4-C5-C8	109.6
C6-C5-C8	111.8
C5-C6-N7	110.7
C5-C8-C9	111.5
C8-C9-C10	111.8
C9-C10-O11	122.8
C9-C10-C3	116.5
O11-C10-C3	120.6